Calculated conformers of c1cnn(CCCc2nnno2)n1 (gas phase, atoms numbered as in the SMILES, hydrogens last, from a machine-learned potential, ±0.1 kcal/mol):

conformer: shape | energy above the lowest (kcal/mol)
1: N3-N4-C5-C6 -78°; N4-C5-C6-C7 -55°; C5-C6-C7-C8 -64°; C6-C7-C8-N9 -13° | 0.00
2: N3-N4-C5-C6 -56°; N4-C5-C6-C7 -58°; C5-C6-C7-C8 79°; C6-C7-C8-N9 -121° | 1.09
3: N3-N4-C5-C6 -104°; N4-C5-C6-C7 61°; C5-C6-C7-C8 179°; C6-C7-C8-N9 -108° | 1.23
4: N3-N4-C5-C6 98°; N4-C5-C6-C7 -70°; C5-C6-C7-C8 -76°; C6-C7-C8-N9 73° | 2.08
5: N3-N4-C5-C6 -121°; N4-C5-C6-C7 65°; C5-C6-C7-C8 75°; C6-C7-C8-N9 -71° | 2.14